Computed electron affinities of radicals (gas phase, 298.15 K, ±0.02 eV):

radical                anion                   electron affinity (eV)
[CH2]S(=O)(=O)OC=CCBr  [CH2-]S(=O)(=O)OC=CCBr  2.930